Electron affinities of radicals (calculated, isolated molecules, 298.15 K, machine-learned potential, ±0.4 kcal/mol)

radical                      anion                         electron affinity (kcal/mol)
[NH]C(=O)C1C2CC21            [NH-]C(=O)C1C2CC21            67.8
NC(=O)[C]1C2CC12             NC(=O)[C-]1C2CC12             27.7
[NH]C1C2CC12                 [NH-]C1C2CC12                 23.5
[O]C(=O)C1C2C(Oc3ccccc3)C12  O=C([O-])C1C2C(Oc3ccccc3)C12  85.7
O=C(O)[C]1C2C(Oc3ccccc3)C12  O=C(O)[C-]1C2C(Oc3ccccc3)C12  35.1